# Tautomeric equilibria, calculated (isolated molecules, 298.15 K, from a machine-learned potential, ±1.7 kJ/mol)

| tautomer A | tautomer B | ΔH (A to B) (kJ/mol) | ΔG (A to B) (kJ/mol) |
| --- | --- | --- | --- |
| C#CCC(=O)NCO | C#CCC(O)=NCO | 67.7 | 68.1 |
| C#CCC(=O)NCO | C#CC=C(O)NCO | 73.8 | 73.8 |
| CCc1cc(O)on1 | CCc1cc(=O)o[nH]1 | -1.7 | -0.9 |
| CCc1cc(O)on1 | CCC1=NOC(=O)C1 | -23.7 | -23.2 |
| O=[N+]([O-])COC[N+](=O)[O-] | [O-][N+](O)=COC=[N+]([O-])O | 136.6 | 133.0 |
| O=[N+]([O-])COC[N+](=O)[O-] | O=[N+]([O-])COC=[N+]([O-])O | 58.8 | 56.4 |
| C=CCNC(=O)CCO | C=CCN=C(O)CCO | 57.3 | 60.1 |
| C=CCNC(=O)CCO | C=CCNC(O)=CCO | 95.7 | 97.2 |
| O=C1CCC(C(F)F)N1 | OC1=NC(C(F)F)CC1 | 41.2 | 42.8 |
| O=C1CCC(C(F)F)N1 | OC1=CCC(C(F)F)N1 | 106.2 | 106.4 |
| CC(=O)C1(S)CC1 | C=C(O)C1(S)CC1 | 54.4 | 56.2 |
| C=C(C)C1CCCC1=O | CC(C)=C1CCCC1=O | -17.6 | -20.3 |
| C=C(C)C1CCCC1=O | CC(C)=C1CCC=C1O | 29.9 | 26.9 |
| C=C(C)C1CCCC1=O | C=C(C)C1CCC=C1O | 43.8 | 44.8 |
| C=C(C)C1CCCC1=O | C=C(C)C1=C(O)CCC1 | 27.3 | 28.7 |
| CCCC(=O)C(=O)O | CCC=C(O)C(=O)O | 14.2 | 15.7 |
| Oc1cccc(Br)c1 | O=C1C=CC=C(Br)C1 | 71.5 | 68.2 |
| C=CC1CC(O)OC1=O | C=CC1=C(O)OC(O)C1 | 75.2 | 73.7 |
| BCC(=O)OC | BC=C(O)OC | 43.9 | 51.2 |
| C=NOC(=O)CCCl | C=NOC(O)=CCCl | 84.6 | 84.0 |